Geometry, computed (isolated molecules, Å, at the energy minimum)

27
C11H8N4O3S
C -1.02 -1.91 -1.45
C 1.31 -2.06 -0.03
N 1.34 0.80 1.74
N -0.21 1.82 0.35
O 1.36 -1.34 2.84
C 0.02 -2.63 -2.00
C 0.25 -1.34 0.50
H 2.08 4.77 0.16
N 1.82 2.90 0.96
C -0.49 2.91 -0.35
H 2.25 0.82 2.16
C -2.96 -0.98 -1.13
C 0.96 1.88 0.99
H -2.57 -0.06 0.81
O -0.83 -0.20 2.55
H 2.23 -2.14 0.54
H -1.43 2.91 -0.89
C 1.20 -2.70 -1.27
H 2.04 -3.26 -1.65
C -0.96 -1.26 -0.21
H -0.08 -3.12 -2.96
N 0.28 4.00 -0.47
S 0.45 -0.57 2.06
H -3.97 -0.76 -1.43
O -2.25 -1.74 -2.01
C -2.25 -0.65 -0.03
C 1.42 3.92 0.22
SMILES: O=S(=O)(Nc1ncncn1)c1cccc2occc12

23
C8H7N5O2S
C -2.68 0.02 0.17
S 0.58 2.07 -0.21
O 1.59 2.21 0.77
C 2.18 -2.11 -2.26
C 1.50 -0.22 -1.29
H 2.07 -2.46 0.94
H -2.06 0.28 3.48
H -3.74 -0.68 1.90
N 1.57 -0.74 -0.06
C -0.77 1.17 0.51
C 1.99 -2.00 -0.04
H -0.07 1.48 2.51
H -3.39 -0.40 -0.54
N 1.10 1.08 -1.43
C -2.87 -0.14 1.54
C -0.84 1.06 1.89
N 2.31 -2.75 -1.09
C -1.94 0.39 2.41
O 0.06 3.20 -0.91
N 1.78 -0.86 -2.43
H 2.41 -2.68 -3.15
H 0.85 1.38 -2.36
N -1.64 0.67 -0.35
SMILES: O=S(=O)(Nc1ncncn1)c1ccccn1

45
C13H22N4O5S
H -0.42 0.24 -1.86
C 1.35 -0.68 -1.10
H 3.11 -1.05 -2.23
S -2.28 0.68 0.27
H -2.88 0.10 2.36
C -4.33 -3.33 1.56
H -1.17 -1.20 -0.30
O -0.99 0.88 3.18
H 2.68 2.14 -3.55
H 1.50 -1.89 2.15
C 2.02 -1.02 0.24
O -2.95 0.59 -0.98
C 0.17 0.30 -0.94
H -0.93 -1.32 2.01
N -4.00 -2.19 2.25
O -3.65 -1.98 0.07
H 3.05 3.03 -2.08
C 2.36 -0.26 -2.15
H 2.82 -1.73 0.05
H 2.32 1.75 -0.14
H -1.25 1.69 2.72
C 0.55 1.80 -0.84
H 2.47 -0.13 0.67
N 3.05 0.99 -1.80
H 0.73 1.20 2.04
O -2.06 1.96 0.88
N -3.17 -0.14 1.42
H 0.43 1.87 -2.99
C 2.51 2.17 -2.47
H 1.88 -0.17 -3.13
N -4.15 -3.29 0.27
H 0.79 3.41 -2.24
H 4.04 0.91 -2.00
C -0.77 -0.28 0.15
H -4.72 -4.22 2.03
C -0.17 -0.71 1.50
O 1.48 2.11 0.18
H 0.80 -0.06 3.28
H -0.36 2.34 -0.58
C 1.02 -1.63 1.21
H 0.91 -1.62 -1.47
C 0.18 0.39 2.51
C 1.02 2.34 -2.20
H 0.63 -2.56 0.78
C -3.61 -1.43 1.28
SMILES: O=S(=O)(Nc1ncno1)[C@@H]1[C@H](CO)CC[C@@H]2CNCC[C@H](O)[C@@H]21

24
C8H6N6O3S
C 0.87 -3.26 0.85
C 1.49 1.17 -0.94
H -0.39 1.12 -3.82
C -0.14 1.10 -2.77
N 0.15 -0.27 2.31
H 1.41 -3.96 0.23
H -3.84 0.57 -0.44
C -0.82 0.94 -0.41
H -0.78 -0.05 2.65
N -2.47 0.81 -1.91
S 0.93 1.08 1.72
C 1.16 1.21 -2.33
C 0.32 -1.52 1.79
N 1.24 -1.94 0.98
N -1.96 0.77 0.30
C -1.14 0.96 -1.78
H 1.96 1.31 -3.04
N -0.18 -3.63 1.51
C 0.52 1.06 0.02
O -0.57 -2.43 2.17
O 0.26 2.15 2.36
N -2.86 0.70 -0.66
H 2.52 1.23 -0.63
O 2.33 0.88 1.84
SMILES: O=S(=O)(Nc1ncno1)c1cccc2n[nH]nc12

42
C12H19N7O2S2
N -0.14 -2.93 -2.44
S -0.76 -3.49 -0.05
N -0.95 -1.45 3.34
H 1.49 -0.32 3.30
H 1.86 2.98 -2.91
S 1.50 -1.05 0.50
H 0.96 1.19 3.99
H -1.62 -4.16 -3.31
H -1.79 0.23 -1.12
H -0.38 -2.15 2.88
H 2.02 2.14 -0.54
H 1.68 1.56 1.69
H -0.02 1.94 1.92
C 0.21 -2.66 -1.21
O 2.80 -0.48 0.42
C -1.18 -3.80 -2.39
C -0.04 2.05 -3.31
C -0.60 -0.17 3.61
O 1.18 -2.04 1.48
N -1.22 1.63 -2.56
C 0.29 0.27 0.66
N -2.68 -0.64 4.26
C 0.08 1.16 -0.57
C 1.34 1.68 -1.26
C -0.88 0.58 -1.61
H -0.64 -0.26 0.88
H -0.36 2.78 -4.06
H -0.45 2.04 -0.18
H 0.43 1.21 -3.85
C -1.74 0.33 4.20
C 0.97 2.67 -2.36
C 0.70 1.12 1.88
H 1.89 0.85 -1.71
N -1.66 -4.20 -1.24
N 1.26 -1.80 -0.94
H -0.42 -0.29 -2.11
H 0.52 3.56 -1.91
C 0.71 0.43 3.25
H -1.93 1.29 -3.19
H 1.70 -1.39 -1.75
N -2.20 -1.73 3.73
H -1.92 1.32 4.59
SMILES: O=S(=O)(Nc1ncns1)[C@@H](CCc1cnn[nH]1)[C@H]1CCCNC1

32
C9H14N4O2S3
C -1.49 -2.72 0.42
C -2.01 -2.80 1.86
N -0.25 -1.16 2.62
C 0.23 -1.17 1.26
C -0.20 -1.07 -1.12
H 0.54 -1.84 -1.36
C -0.93 -2.44 2.88
C 0.56 0.26 -0.93
H 1.40 0.36 -1.61
N 0.34 2.98 -0.91
H -1.35 -2.39 3.89
S 1.12 0.35 0.79
C 3.30 4.48 -1.95
O -0.60 1.68 -2.78
S 1.80 3.14 -3.26
N 3.20 4.03 -3.17
C -0.86 -1.36 0.21
H 0.34 3.19 0.08
H -1.61 -0.59 0.39
C 1.45 3.43 -1.60
S -0.51 1.64 -1.35
H 0.94 -2.00 1.18
N 2.35 4.17 -1.02
H 4.14 5.09 -1.67
H -2.39 -3.79 2.08
H -0.74 -3.51 0.25
H -0.90 -1.00 -1.95
H -2.31 -2.89 -0.28
O -1.67 1.63 -0.53
H -2.84 -2.10 1.97
H -0.16 -3.21 2.89
H -0.90 -0.39 2.73
SMILES: O=S(=O)(Nc1ncns1)[C@@H]1C[C@H]2CCCN[C@@H]2S1